Computed positions (Å) and forces (eV/Å, ±0.009), a distorted molecule. Atoms in the order of the SMILES, hydrogens last

ClC[C@@H]1C[C@@H]1/C=C\C1CC1

Energy above the relaxed shape: 0.384 eV

atom x y z Fx Fy Fz
Cl1 -3.968 -0.003 1.209 0.011 0.004 0.003
C2 -2.375 0.732 1.600 0.003 -0.013 -0.033
C3 -1.399 -0.305 2.043 0.016 0.006 -0.007
C4 0.067 -0.020 1.852 0.024 0.025 0.002
C5 -0.607 -1.074 1.015 -0.016 -0.037 -0.020
C6 -0.875 -0.855 -0.431 -0.001 0.005 0.022
C7 0.004 -0.406 -1.334 0.001 0.022 -0.122
C8 1.418 -0.069 -1.101 -2.430 1.406 -5.881
C9 2.381 -0.201 -2.256 -0.041 0.041 -0.039
C10 1.986 1.160 -1.776 -0.010 -0.022 -0.048
H11 -2.037 1.232 0.695 -0.007 -0.006 0.015
H12 -2.565 1.469 2.374 -0.004 0.009 0.010
H13 -1.684 -0.844 2.935 0.004 -0.004 0.006
H14 0.750 -0.330 2.628 0.001 0.000 -0.006
H15 0.326 0.905 1.355 -0.004 -0.005 0.002
H16 -0.399 -2.100 1.295 -0.001 0.014 -0.003
H17 -1.877 -1.091 -0.770 -0.007 -0.001 0.001
H18 -0.337 -0.286 -2.357 -0.023 0.000 0.000
H19 1.767 -0.274 -0.242 2.471 -1.435 6.087
H20 1.973 -0.542 -3.195 0.003 0.003 -0.012
H21 3.379 -0.549 -2.039 0.006 -0.005 0.021
H22 1.310 1.736 -2.391 0.012 0.000 -0.003
H23 2.714 1.739 -1.228 -0.009 -0.008 0.003